Calculated electron affinities of radicals (isolated molecules, 298.15 K, from a machine-learned potential, ±1.9 kJ/mol)

radical,anion,electron affinity (kJ/mol)
N[N]c1nnnn1CO,N[N-]c1nnnn1CO,206.5
NNc1nnnn1C[O],NNc1nnnn1C[O-],343.9
CC1CCCC([NH])C1,CC1CCCC([NH-])C1,83.0
[CH2]S(=O)(=O)C1CN1,[CH2-]S(=O)(=O)C1CN1,238.6
CS(=O)(=O)[C]1CN1,CS(=O)(=O)[C-]1CN1,200.4
CS(=O)(=O)C1C[N]1,CS(=O)(=O)C1C[N-]1,193.9